Isomers (computed, isolated molecules, 298.15 K, ±4 kJ/mol)

**C12H15N7O4**

isomer                                        relative enthalpy (kJ/mol)
CC(C)(C)NC(=O)n1ncnc1O[C@@H](C(=O)O)c1ncncn1  0
CC(C)(C)c1ncncc1OC(=O)OCNC(=O)c1nnn[nH]1      114
CCOc1ccc(NC(C)=O)nc1/N=C(\NC)Oc1nnno1         255

**C11H13ClN4O3S2**

isomer                                      relative enthalpy (kJ/mol)
CN(NCc1cnsc1O)c1cc(S(C)(=O)=O)cc(Cl)n1      0
CO[C@@H](O)[C@](C)(OCCl)c1nncc(Sc2cscn2)n1  34